Binding of pairs of molecules, computed (gas phase, best geometry found, against the relaxed molecules far apart, ±0.4 kJ/mol)

{"pair": "CS[C@@H]1C=CC1 with CC=O (acetaldehyde)", "binding_energy_kj_per_mol": 16.7, "closest_contact": "H···H 2.60 Å"}
{"pair": "CNC (dimethylamine) with CC(=O)O (acetic acid)", "binding_energy_kj_per_mol": 54.9, "closest_contact": "N···H 1.70 Å"}
{"pair": "CNC (dimethylamine) with O=S=O (sulfur dioxide)", "binding_energy_kj_per_mol": 46.7, "closest_contact": "N···S 2.31 Å"}
{"pair": "C#CCC[SiH2]Br with C1CCOC1 (tetrahydrofuran)", "binding_energy_kj_per_mol": 25.4, "closest_contact": "H···H 2.48 Å"}
{"pair": "CN1C=CCC1 with c1ccccc1 (benzene)", "binding_energy_kj_per_mol": 14.2, "closest_contact": "N···H 2.60 Å"}
{"pair": "SCCCl with CC(=O)O (acetic acid)", "binding_energy_kj_per_mol": 25.1, "closest_contact": "H···O 2.26 Å"}

21
CS[C@@H]1C=CC1 and CC=O, binding energy 16.7 kJ/mol
C 0.263 -2.224 -0.533
S -0.741 -0.793 -0.961
C 0.525 0.474 -0.794
C 0.077 1.856 -1.205
C 0.982 1.956 -2.189
C 1.568 0.580 -1.958
H -0.369 -3.106 -0.608
H 1.096 -2.327 -1.226
H 0.643 -2.141 0.485
H 0.962 0.415 0.204
H -0.680 2.505 -0.794
H 1.233 2.742 -2.886
H 1.408 -0.143 -2.757
H 2.610 0.554 -1.638
C -1.180 -0.578 2.737
C -1.595 0.643 1.976
O -0.908 1.629 1.849
H -1.276 -1.451 2.092
H -1.855 -0.721 3.582
H -0.159 -0.476 3.095
H -2.602 0.606 1.529

18
CNC and CC(=O)O, binding energy 54.9 kJ/mol
C 0.917 1.904 -0.486
N -0.476 1.463 -0.536
C -1.151 1.685 0.742
H 1.376 1.776 -1.464
H 1.445 1.279 0.230
H 1.012 2.951 -0.182
H -0.962 1.971 -1.264
H -2.200 1.410 0.653
H -1.083 2.726 1.074
H -0.684 1.047 1.489
C 0.388 -3.224 0.075
C 0.290 -1.727 0.140
O 0.770 -1.053 1.027
O -0.393 -1.221 -0.881
H 1.056 -3.583 0.850
H -0.604 -3.650 0.216
H 0.740 -3.532 -0.906
H -0.441 -0.219 -0.776

13
CNC and O=S=O, binding energy 46.7 kJ/mol
C -0.543 -0.518 -1.289
N -0.030 -0.563 0.073
C -0.755 0.304 0.993
H 0.028 -1.199 -1.917
H -0.411 0.495 -1.666
H -1.601 -0.783 -1.340
H 0.005 -1.512 0.423
H -0.325 0.213 1.987
H -1.819 0.063 1.025
H -0.632 1.333 0.657
O 1.715 1.544 -0.543
S 2.109 0.304 0.081
O 2.258 0.320 1.515